# Calculated bond dissociation enthalpy by substituent (isolated molecules, 298.15 K, machine-learned potential, ±3 kJ/mol)

| substituent | molecule | product | bond dissociation enthalpy (kJ/mol) |
| --- | --- | --- | --- |
| tert-butyl | CC(C)(C)c1cccc(S(C)(=O)=O)n1 | CC(C)(C)c1c[c]cc(S(C)(=O)=O)n1 + [H] | 469 |
| ethyl | CCc1cccc(S(C)(=O)=O)n1 | CCc1c[c]cc(S(C)(=O)=O)n1 + [H] | 470 |
| methyl | Cc1cccc(S(C)(=O)=O)n1 | Cc1c[c]cc(S(C)(=O)=O)n1 + [H] | 470 |
| cyclopropyl | CS(=O)(=O)c1cccc(C2CC2)n1 | CS(=O)(=O)c1c[c]cc(C2CC2)n1 + [H] | 470 |
| benzyl | CS(=O)(=O)c1cccc(Cc2ccccc2)n1 | CS(=O)(=O)c1c[c]cc(Cc2ccccc2)n1 + [H] | 470 |
| phenyl | CS(=O)(=O)c1cccc(-c2ccccc2)n1 | CS(=O)(=O)c1c[c]cc(-c2ccccc2)n1 + [H] | 471 |
| amino | CS(=O)(=O)c1cccc(N)n1 | CS(=O)(=O)c1c[c]cc(N)n1 + [H] | 471 |
| vinyl | C=Cc1cccc(S(C)(=O)=O)n1 | C=Cc1c[c]cc(S(C)(=O)=O)n1 + [H] | 471 |
| methylthio | CSc1cccc(S(C)(=O)=O)n1 | CSc1c[c]cc(S(C)(=O)=O)n1 + [H] | 471 |
| acetamido | CC(=O)Nc1cccc(S(C)(=O)=O)n1 | CC(=O)Nc1c[c]cc(S(C)(=O)=O)n1 + [H] | 472 |
| methoxy | COc1cccc(S(C)(=O)=O)n1 | COc1c[c]cc(S(C)(=O)=O)n1 + [H] | 472 |
| formyl | CS(=O)(=O)c1cccc(C=O)n1 | CS(=O)(=O)c1c[c]cc(C=O)n1 + [H] | 472 |
| carbamoyl | CS(=O)(=O)c1cccc(C(N)=O)n1 | CS(=O)(=O)c1c[c]cc(C(N)=O)n1 + [H] | 472 |
| methoxycarbonyl | COC(=O)c1cccc(S(C)(=O)=O)n1 | COC(=O)c1c[c]cc(S(C)(=O)=O)n1 + [H] | 472 |
| chloro | CS(=O)(=O)c1cccc(Cl)n1 | CS(=O)(=O)c1c[c]cc(Cl)n1 + [H] | 473 |
| methylsulfonyl | CS(=O)(=O)c1cccc(S(C)(=O)=O)n1 | CS(=O)(=O)c1c[c]cc(S(C)(=O)=O)n1 + [H] | 473 |
| carboxy | CS(=O)(=O)c1cccc(C(=O)O)n1 | CS(=O)(=O)c1c[c]cc(C(=O)O)n1 + [H] | 474 |
| trifluoromethyl | CS(=O)(=O)c1cccc(C(F)(F)F)n1 | CS(=O)(=O)c1c[c]cc(C(F)(F)F)n1 + [H] | 474 |
| fluoro | CS(=O)(=O)c1cccc(F)n1 | CS(=O)(=O)c1c[c]cc(F)n1 + [H] | 474 |
| nitro | CS(=O)(=O)c1cccc([N+](=O)[O-])n1 | CS(=O)(=O)c1c[c]cc([N+](=O)[O-])n1 + [H] | 475 |